# Calculated heats of reaction (gas phase, 298.15 K, from a machine-learned potential, ±0.8 kcal/mol)

reaction: type; ΔH (kcal/mol)
COC(COC(C)=O)=NC[Si](C)(C)C + ClCl -> COC(COC(C)=O)=NC[Si](C)(C)CCl + Cl: chlorination of a saturated carbon; -25.2
COC(COC(C)=O)=NC[Si](C)(C)C + [H][H] -> COC(COC(C)=O)NC[Si](C)(C)C: hydrogenation of the C=N bond; -13.5
COC(COC(F)(F)F)=NCCC(C)=O + CN -> CN=C(C)CCN=C(COC(F)(F)F)OC + O: imine formation with methylamine; 2.9
COC(COC(F)(F)F)=NCCC(C)=O + [H][H] -> COC(COC(F)(F)F)NCCC(C)=O: hydrogenation of the C=N bond; -15.3
COC(COC(F)(F)F)=NCP(C)C + C -> CCOC(F)(F)F + COC=NCP(C)C: exchange of groups with methane; 1.1
COC(COC(F)(F)F)=NCP(C)C + [H][H] -> COC(COC(F)(F)F)NCP(C)C: hydrogenation of the C=N bond; -14.5
COC(COC(F)(F)F)=NC[Si](C)(C)C + ClCl -> COC(COC(F)(F)F)=NC[Si](C)(C)CCl + Cl: chlorination of a saturated carbon; -24.5
COC(COC(F)(F)F)=NC[Si](C)(C)C + [H][H] -> COC(COC(F)(F)F)NC[Si](C)(C)C: hydrogenation of the C=N bond; -13.9
COC(COc1ccccc1)=NCB(O)O + ClCl -> OB(O)CN=C(COc1ccccc1)OCCl + Cl: chlorination of a saturated carbon; -30.6
COC(COc1ccccc1)=NCB(O)O + O[N+](=O)[O-] -> COC(COc1ccc([N+](=O)[O-])cc1)=NCB(O)O + O: nitration of the aromatic ring with nitric acid; -31.2
COC(CP(C)C)=NCCF + ClCl -> CP(C)CC(=NCCF)OCCl + Cl: chlorination of a saturated carbon; -30.0
COC(CP(C)C)=NCCF + C -> CCN=C(CP(C)C)OC + CF: exchange of groups with methane; 6.5
COC(CS(C)(=O)=O)=NCc1ccc(F)cc1 + ClCl -> COC(CS(C)(=O)=O)=NCc1ccc(F)cc1Cl + Cl: chlorination of the aromatic ring; -27.5
COC(CS(C)(=O)=O)=NCc1ccc(F)cc1 + O[N+](=O)[O-] -> COC(CS(C)(=O)=O)=NCc1ccc(F)cc1[N+](=O)[O-] + O: nitration of the aromatic ring with nitric acid; -28.5
COC(C[SiH3])=NCCCl + O -> COC(C[SiH3])=NCCO + Cl: exchange of chlorine for hydroxyl; 4.6
COC(C[SiH3])=NCCCl + ClCl -> [SiH3]CC(=NCCCl)OCCl + Cl: chlorination of a saturated carbon; -29.5